**Computed tautomers (isolated molecules, 298.15 K, from a machine-learned potential, ±2 kJ/mol)**

| tautomer A | tautomer B | ΔH (A to B) (kJ/mol) | ΔG (A to B) (kJ/mol) | B at equilibrium (%) |
| --- | --- | --- | --- | --- |
| CC(=O)CNC(=O)NCC1CC1 | C=C(O)CNC(O)=NCC1CC1 | 113 | 120 | <1 |
| CC(=O)CNC(=O)NCC1CC1 | CC(=O)CNC(O)=NCC1CC1 | 74 | 76 | <1 |
| CC(=O)CNC(=O)NCC1CC1 | CC(O)=CNC(=O)NCC1CC1 | 31 | 36 | <1 |
| CC(=O)CNC(=O)NCC1CC1 | C=C(O)CNC(=O)NCC1CC1 | 41 | 47 | <1 |